Computed bond dissociation enthalpy by substituent (isolated molecules, 298.15 K, machine-learned potential, ±0.7 kcal/mol)

substituent  molecule                                   product                                              bond dissociation enthalpy (kcal/mol)
H            CC(C)(C)CNS(=O)(=O)c1ccccc1                [CH2]C(C)(C)C + [NH]S(=O)(=O)c1ccccc1                91.1
amino        CC(C)(C)CNS(=O)(=O)c1cccc(N)c1             [CH2]C(C)(C)C + [NH]S(=O)(=O)c1cccc(N)c1             91.2
methylthio   CSc1cccc(S(=O)(=O)NCC(C)(C)C)c1            CSc1cccc(S([NH])(=O)=O)c1 + [CH2]C(C)(C)C            91.3
aminomethyl  CC(C)(C)CNS(=O)(=O)c1cccc(CN)c1            [CH2]C(C)(C)C + [NH]S(=O)(=O)c1cccc(CN)c1            91.6
chloro       CC(C)(C)CNS(=O)(=O)c1cccc(Cl)c1            [CH2]C(C)(C)C + [NH]S(=O)(=O)c1cccc(Cl)c1            91.6
nitro        CC(C)(C)CNS(=O)(=O)c1cccc([N+](=O)[O-])c1  [CH2]C(C)(C)C + [NH]S(=O)(=O)c1cccc([N+](=O)[O-])c1  92.0
hydroxy      CC(C)(C)CNS(=O)(=O)c1cccc(O)c1             [CH2]C(C)(C)C + [NH]S(=O)(=O)c1cccc(O)c1             93.6
mercapto     CC(C)(C)CNS(=O)(=O)c1cccc(S)c1             [CH2]C(C)(C)C + [NH]S(=O)(=O)c1cccc(S)c1             93.8